**Heats of reaction, calculated (gas phase, 298.15 K, ±0.8 kcal/mol)**

reaction	type	reaction enthalpy (kcal/mol)	ΔG (kcal/mol)	log10 K
CSc1cccc(C(=O)NCN)c1 + O → CSc1cccc(C(=O)O)c1 + NCN	hydrolysis of the C(=O)-N bond	5.9	4.9	-3.6